## Isomers of C2HNO2 (calculated, gas phase, 298.15 K, machine-learned potential, ±1 kJ/mol)

isomer: relative enthalpy (kJ/mol)
- C#C[N+](=O)[O-]: 208.8
- N#C/C=[O+]\[O-]: 186.1
- O=CC#[N+][O-]: 0.0